## Reaction thermochemistry (computed, gas phase, 298.15 K, ±0.02 to 0.05 eV)

reaction	type	heat of reaction (eV)
COC(=O)C1(C(C)=O)CNCc2snnc21 + chlorine, ClCl ⇌ CC(=O)C1(C(=O)OCCl)CNCc2snnc21 + hydrogen chloride, Cl	chlorination of a saturated carbon	-1.217
COC(=O)C1(C(C)=O)CNCc2snnc21 + water, O ⇌ CC(=O)C1(C(=O)O)CNCc2snnc21 + methanol, CO	hydrolysis of the C(=O)-O bond	0.234
COC(=O)C1(C(C)=O)CNCc2snnc21 + methane, C ⇌ acetaldehyde, CC=O + COC(=O)C1(C)CNCc2snnc21	exchange of groups with methane	0.336
COC(=O)C1(C(C)=O)CNCc2snnc21 + methylamine, CN ⇌ CN=C(C)C1(C(=O)OC)CNCc2snnc21 + water, O	imine formation with methylamine	-0.084
COC(=O)C1(C(C)=O)CNCc2snnc21 + methanol, CO ⇌ COC(=O)C1(C(C)(O)OC)CNCc2snnc21	addition of methanol to the carbonyl group	-0.351
COC(=O)C1(C(C)=O)CNCc2snnc21 + hydrogen cyanide, C#N ⇌ COC(=O)C1(C(C)(O)C#N)CNCc2snnc21	addition of hydrogen cyanide to the carbonyl group	-0.516
COC(=O)C1(C(C)=O)CNCc2snnc21 + chlorine, ClCl ⇌ COC(=O)C1(C(C)=O)CNC(Cl)c2snnc21 + hydrogen chloride, Cl	chlorination of a saturated carbon	-1.339
COC(=O)C1(C(C)=O)CNCc2snnc21 + water, O ⇌ COC(=O)C1(C(C)(O)O)CNCc2snnc21	hydration of the carbonyl group	-0.306
COC(=O)C1(C(N)=O)CC1S + water, O ⇌ methanol, CO + NC(=O)C1(C(=O)O)CC1S	hydrolysis of the C(=O)-O bond	0.288
COC(=O)C1(C(N)=O)CC1S + methane, C ⇌ CC1(C(N)=O)CC1S + methyl formate, COC=O	exchange of groups with methane	0.463
COC(=O)C1(C(N)=O)CC1S + hydrogen, [H][H] ⇌ COC(=O)C(C)(CS)C(N)=O	opening of the three-membered ring with hydrogen	-1.478
COC(=O)C1(C(N)=O)CC1S + chlorine, ClCl ⇌ NC(=O)C1(C(=O)OCCl)CC1S + hydrogen chloride, Cl	chlorination of a saturated carbon	-1.192
COC(=O)C1(C(N)=O)CC1S + hydrogen, [H][H] ⇌ COC(=O)C(C(N)=O)C(C)S	opening of the three-membered ring with hydrogen	-1.398
COC(=O)C1(C(N)=O)CC1S + water, O ⇌ COC(=O)C1(C(=O)O)CC1S + ammonia, N	hydrolysis of the C(=O)-N bond	0.183
COC(=O)C1(C(N)=O)CC1S + chlorine, ClCl ⇌ COC(=O)C1(C(N)=O)CC1(S)Cl + hydrogen chloride, Cl	chlorination of a saturated carbon	-1.041
COC(=O)C1(C(N)=O)CC1S + methane, C ⇌ COC(=O)C1(C)CC1S + formamide, NC=O	exchange of groups with methane	0.500
COC(=O)C1(C(O)c2cccnn2)OCCCS1 + chlorine, ClCl ⇌ COC(=O)C1(C(O)c2cccnn2)OCC(Cl)CS1 + hydrogen chloride, Cl	chlorination of a saturated carbon	-1.319
COC(=O)C1(C(O)c2cccnn2)OCCCS1 + nitric acid, O[N+](=O)[O-] ⇌ COC(=O)C1(C(O)c2ccc([N+](=O)[O-])nn2)OCCCS1 + water, O	nitration of the aromatic ring with nitric acid	-1.099
COC(=O)C1(C(O)c2cccnn2)OCCCS1 + methane, C ⇌ COC(=O)C1(C)OCCCS1 + OCc1cccnn1	exchange of groups with methane	0.235
COC(=O)C1(C(O)c2cccnn2)OCCCS1 + chlorine, ClCl ⇌ O=C(OCCl)C1(C(O)c2cccnn2)OCCCS1 + hydrogen chloride, Cl	chlorination of a saturated carbon	-1.227
COC(=O)C1(C(O)c2cccnn2)OCCCS1 + methane, C ⇌ COC(=O)C1(CO)OCCCS1 + Cc1cccnn1	exchange of groups with methane	0.219
COC(=O)C1(C(O)c2cccnn2)OCCCS1 + nitric acid, O[N+](=O)[O-] ⇌ COC(=O)C1(C(O)c2nnccc2[N+](=O)[O-])OCCCS1 + water, O	nitration of the aromatic ring with nitric acid	-0.973
COC(=O)C1(C(O)c2cccnn2)OCCCS1 + chlorine, ClCl ⇌ COC(=O)C1(C(O)c2ccc(Cl)nn2)OCCCS1 + hydrogen chloride, Cl	chlorination of the aromatic ring	-1.257
COC(=O)C1(C(O)c2cccnn2)OCCCS1 + hydrogen peroxide, OO ⇌ COC(=O)C1(C(O)c2cccnn2)OCCCS1=O + water, O	oxidation of the sulfur atom with hydrogen peroxide	-2.056
COC(=O)C1(CN)CC1 + chlorine, ClCl ⇌ NCC1(C(=O)OCCl)CC1 + hydrogen chloride, Cl	chlorination of a saturated carbon	-1.143
COC(=O)C1(CN)CC1 + hydrogen, [H][H] ⇌ COC(=O)C(C)(C)CN	opening of the three-membered ring with hydrogen	-1.519
COC(=O)C1(CN)CC1 + water, O ⇌ methanol, CO + NCC1(C(=O)O)CC1	hydrolysis of the C(=O)-O bond	0.175
COC(=O)C1(CN)CC1 + methane, C ⇌ CC1(CN)CC1 + methyl formate, COC=O	exchange of groups with methane	0.499
COC(=O)C1(CN)CC1 + methane, C ⇌ methylamine, CN + COC(=O)C1(C)CC1	exchange of groups with methane	0.237
COC(=O)C1(CN)CC1 + chlorine, ClCl ⇌ COC(=O)C1(C(N)Cl)CC1 + hydrogen chloride, Cl	chlorination of a saturated carbon	-1.488
COC(=O)C1(CN)CC1 + hydrogen, [H][H] ⇌ CCC(CN)C(=O)OC	opening of the three-membered ring with hydrogen	-1.415
COC(=O)C1(F)c2nncnc2C1(NN)OC + nitric acid, O[N+](=O)[O-] ⇌ COC(=O)C1(F)c2nnc([N+](=O)[O-])nc2C1(NN)OC + water, O	nitration of the aromatic ring with nitric acid	-0.886
COC(=O)C1(F)c2nncnc2C1(NN)OC + methane, C ⇌ COC1(NN)c2ncnnc2C1(C)F + methyl formate, COC=O	exchange of groups with methane	0.044
COC(=O)C1(F)c2nncnc2C1(NN)OC + chlorine, ClCl ⇌ COC(=O)C1(F)c2nnc(Cl)nc2C1(NN)OC + hydrogen chloride, Cl	chlorination of the aromatic ring	-1.233
COC(=O)C1(F)c2nncnc2C1(NN)OC + chlorine, ClCl ⇌ COC(=O)C1(F)c2nncnc2C1(NN)OCCl + hydrogen chloride, Cl	chlorination of a saturated carbon	-1.321
COC(=O)C1(F)c2nncnc2C1(NN)OC + chlorine, ClCl ⇌ COC1(NN)c2ncnnc2C1(F)C(=O)OCCl + hydrogen chloride, Cl	chlorination of a saturated carbon	-1.156
COC(=O)C1(F)c2nncnc2C1(NN)OC + water, O ⇌ methanol, CO + COC1(NN)c2ncnnc2C1(F)C(=O)O	hydrolysis of the C(=O)-O bond	0.300
COC(=O)C1(NO)CC1 + hydrogen, [H][H] ⇌ COC(=O)C(C)(C)NO	opening of the three-membered ring with hydrogen	-1.589
COC(=O)C1(NO)CC1 + hydrogen, [H][H] ⇌ CCC(NO)C(=O)OC	opening of the three-membered ring with hydrogen	-1.426
COC(=O)C1(NO)CC1 + methane, C ⇌ CC1(NO)CC1 + methyl formate, COC=O	exchange of groups with methane	0.420
COC(=O)C1(NO)CC1 + chlorine, ClCl ⇌ O=C(OCCl)C1(NO)CC1 + hydrogen chloride, Cl	chlorination of a saturated carbon	-1.141
COC(=O)C1(NO)CC1 + chlorine, ClCl ⇌ COC(=O)C1(NO)CC1Cl + hydrogen chloride, Cl	chlorination of a saturated carbon	-1.128
COC(=O)C1(NO)CC1 + water, O ⇌ methanol, CO + O=C(O)C1(NO)CC1	hydrolysis of the C(=O)-O bond	0.239
COC(=O)C1(S(=O)(=O)NC2CCC([Si](C)(C)C)C2)CCCN1 + methane, C ⇌ CC1(S(=O)(=O)NC2CCC([Si](C)(C)C)C2)CCCN1 + methyl formate, COC=O	exchange of groups with methane	0.255
COC(=O)C1(S(=O)(=O)NC2CCC([Si](C)(C)C)C2)CCCN1 + chlorine, ClCl ⇌ COC(=O)C1(S(=O)(=O)NC2CCC([Si](C)(C)C)C2Cl)CCCN1 + hydrogen chloride, Cl	chlorination of a saturated carbon	-1.376
COC(=O)C1(S(=O)(=O)NC2CCC([Si](C)(C)C)C2)CCCN1 + chlorine, ClCl ⇌ COC(=O)C1(S(=O)(=O)NC2CCC([Si](C)(C)C)C2)CCC(Cl)N1 + hydrogen chloride, Cl	chlorination of a saturated carbon	-1.531
COC(=O)C1(S(=O)(=O)NC2CCC([Si](C)(C)C)C2)CCCN1 + water, O ⇌ methanol, CO + C[Si](C)(C)C1CCC(NS(=O)(=O)C2(C(=O)O)CCCN2)C1	hydrolysis of the C(=O)-O bond	0.245